Computed bond lengths and angles (isolated molecules, atoms numbered as in the SMILES, hydrogens last)

**C/N=C(/C)C1CCC1**

bond: length (Å)
C1-N2: 1.453
N2=C3: 1.276
C3-C4: 1.501
C3-C5: 1.508
C5-C6: 1.547
C6-C7: 1.543
C7-C8: 1.543
C8-C5: 1.552
C1-H9: 1.092
C1-H10: 1.087
C1-H11: 1.093
C4-H12: 1.091
C4-H13: 1.091
C4-H14: 1.086
C5-H15: 1.093
C6-H16: 1.089
C6-H17: 1.088
C7-H18: 1.089
C7-H19: 1.087
C8-H20: 1.090
C8-H21: 1.087

angle: value (degrees)
C1-N2-C3: 118.9
N2-C3-C4: 117.7
N2-C3-C5: 124.5
C4-C3-C5: 117.8
C3-C5-C6: 121.2
C3-C5-C8: 119.2
C6-C5-C8: 87.8
C5-C6-C7: 88.2
C6-C7-C8: 88.3
C7-C8-C5: 88.0

**C/N=C(\C)C1CCC1**

bond: length (Å)
C1-N2: 1.455
N2=C3: 1.274
C3-C4: 1.509
C3-C5: 1.495
C5-C6: 1.538
C6-C7: 1.545
C7-C8: 1.544
C8-C5: 1.556
C1-H9: 1.093
C1-H10: 1.086
C1-H11: 1.093
C4-H12: 1.091
C4-H13: 1.088
C4-H14: 1.090
C5-H15: 1.094
C6-H16: 1.087
C6-H17: 1.088
C7-H18: 1.087
C7-H19: 1.089
C8-H20: 1.090
C8-H21: 1.088

angle: value (degrees)
C1-N2-C3: 117.6
N2-C3-C4: 124.6
N2-C3-C5: 119.3
C4-C3-C5: 116.1
C3-C5-C6: 120.0
C3-C5-C8: 117.0
C6-C5-C8: 88.4
C5-C6-C7: 88.5
C6-C7-C8: 88.6
C7-C8-C5: 87.8

**C/N=C(/C)CC#N**

bond: length (Å)
C1-N2: 1.456
N2=C3: 1.268
C3-C4: 1.496
C3-C5: 1.528
C5-C6: 1.462
C6#N7: 1.156
C1-H8: 1.085
C1-H9: 1.092
C1-H10: 1.092
C4-H11: 1.085
C4-H12: 1.091
C4-H13: 1.091
C5-H14: 1.089
C5-H15: 1.089

angle: value (degrees)
C1-N2-C3: 119.0
N2-C3-C4: 120.2
N2-C3-C5: 124.3
C4-C3-C5: 115.5
C3-C5-C6: 111.0
C5-C6-N7: 178.6